Electron affinities of radicals, computed (gas phase, 298.15 K, ±0.5 kcal/mol)

radical,anion,electron affinity (kcal/mol)
c1[nH]cc2c1CC[N]C2,c1[nH]cc2c1CC[N-]C2,17.1
NCN1CC(S)[CH]C1=O,NCN1CC(S)[CH-]C1=O,48.1
C1=C2CCNCC2=C[N]1,c1[n-]cc2c1CCNC2,48.5
CS(=O)(=O)[CH]N=CCc1ccccc1,CS(=O)(=O)[CH-]N=CCc1ccccc1,50.4
[CH2]S(=O)(=O)CN=CCc1ccccc1,[CH2-]S(=O)(=O)CN=CCc1ccccc1,53.8
NCN1CC([S])CC1=O,NCN1CC([S-])CC1=O,60.9
[CH2]S(=O)(=O)c1cc(Br)nc(N(C)C)n1,[CH2-]S(=O)(=O)c1cc(Br)nc(N(C)C)n1,63.1
N#Cc1coc([S])n1,N#Cc1coc([S-])n1,78.2